Calculated forces (nN, ±0.014) and positions (pm), distorted molecules. Atoms in the order of the SMILES, hydrogens last

CC#C[C@@H]1O[C@@H]1C1CCC1

Energy above the relaxed shape: 1203 zJ

Forces:
C1 -4.564 5.556 2.459
C2 1.646 -3.260 0.813
C3 -1.396 -0.061 -1.379
C4 -12.578 -2.511 10.197
O5 5.698 -6.483 -1.442
C6 0.559 1.583 -13.246
C7 -5.565 1.213 -16.615
C8 5.091 -15.869 -20.726
C9 3.208 -1.947 3.767
C10 -16.924 -3.114 -6.428
H11 2.705 -0.454 -0.567
H12 0.606 -3.381 2.278
H13 0.202 1.564 -3.175
H14 5.397 2.868 -0.336
H15 3.067 2.615 5.751
H16 4.893 2.806 11.392
H17 2.467 0.953 1.930
H18 -11.824 13.686 22.390
H19 0.810 2.564 1.687
H20 -0.444 2.881 -5.096
H21 15.553 -2.718 1.200
H22 1.392 1.507 5.147

Positions:
C1 -42.7 -0.4 391.0
C2 -71.7 -39.5 255.8
C3 -75.0 -111.7 159.2
C4 -94.9 -178.9 31.2
O5 12.8 -232.3 -19.7
C6 -43.1 -123.3 -80.3
C7 45.7 -6.9 -79.9
C8 -29.2 126.3 -141.1
C9 92.0 167.9 -207.3
C10 144.3 28.3 -201.6
H11 -150.3 19.9 433.2
H12 -11.0 111.5 372.9
H13 1.2 -66.5 473.7
H14 -207.8 -244.3 30.8
H15 -104.1 -161.1 -199.4
H16 82.3 22.2 1.2
H17 -113.2 91.2 -214.3
H18 -63.2 159.2 -71.8
H19 159.1 212.1 -139.4
H20 97.4 216.4 -294.7
H21 234.3 13.5 -197.8
H22 105.6 -25.9 -311.3

Bond to hydrogen, length, relaxed length, force on H away from its neighbour:
C1–H11 117.3 108.9 -2.763
C1–H12 117.7 108.8 -3.401
C1–H13 114.6 108.7 -3.116
C4–H14 130.5 108.3 -6.107
C6–H15 139.0 108.7 -6.982
C7–H16 93.6 109.0 12.654
C8–H17 116.8 109.1 -3.270
C8–H18 83.9 108.6 28.649
C9–H19 105.2 109.0 2.683
C9–H20 100.1 108.7 5.821
C10–H21 91.3 108.8 15.824
C10–H22 128.3 109.0 -5.456

C(=N\CCc1ccccc1)/c1ccco1

Energy above the relaxed shape: 1067 zJ

Forces:
C1 6.686 2.077 8.603
N2 -6.840 2.925 -7.170
C3 11.049 -6.664 11.413
C4 5.710 -8.311 -1.258
C5 -1.369 19.848 -7.713
C6 2.126 -9.090 6.409
C7 1.345 4.882 3.005
C8 4.712 5.310 5.374
C9 -5.811 -6.429 -9.034
C10 1.326 -5.549 4.629
C11 -4.231 -6.823 -7.996
C12 7.045 5.297 7.930
C13 -6.445 -11.561 -16.935
C14 -2.271 1.712 -4.872
O15 2.348 0.393 3.525
H16 -1.162 -0.069 -1.915
H17 0.016 0.513 -0.773
H18 -10.562 1.590 -4.432
H19 -0.857 -0.621 1.032
H20 -1.211 0.981 1.472
H21 -0.304 -0.324 -1.379
H22 -3.740 0.734 -5.777
H23 -0.030 -4.037 0.463
H24 1.649 3.915 3.083
H25 -1.729 1.613 -2.994
H26 -3.333 -0.131 -1.909
H27 6.428 6.919 15.578
H28 -0.548 0.902 1.633

Positions:
C1 -89.5 -100.6 91.9
N2 16.9 -181.3 92.5
C3 5.1 -235.0 -61.5
C4 115.4 -181.6 -137.8
C5 94.5 -53.9 -171.3
C6 29.4 -9.5 -297.8
C7 -4.7 114.0 -326.4
C8 27.5 221.4 -248.5
C9 116.6 203.7 -126.4
C10 145.0 69.6 -102.3
C11 -90.8 -1.6 220.0
C12 -22.4 -23.3 328.9
C13 -72.6 89.6 424.3
C14 -189.9 118.6 369.9
O15 -206.6 68.2 235.8
H16 -167.9 -85.5 23.7
H17 25.2 -342.4 -40.3
H18 -81.7 -235.9 -99.1
H19 214.2 -186.9 -89.3
H20 137.9 -244.5 -230.6
H21 -8.8 -93.7 -351.6
H22 -64.6 138.6 -401.3
H23 6.6 333.7 -275.1
H24 138.3 279.4 -64.3
H25 204.9 38.3 -5.0
H26 83.9 -58.4 354.3
H27 -46.0 130.2 499.6
H28 -266.5 191.4 377.5

Bond to hydrogen, length, relaxed length, force on H away from its neighbour:
C1–H16 105.0 109.5 2.101
C3–H17 111.3 109.0 -0.639
C3–H18 94.6 109.8 11.438
C4–H19 110.2 109.0 -0.284
C4–H20 114.3 109.1 -1.973
C6–H21 107.0 108.3 1.057
C7–H22 99.0 108.0 6.815
C8–H23 117.3 108.1 -3.965
C9–H24 100.3 108.1 5.221
C10–H25 118.5 108.2 -3.759
C12–H26 114.8 107.5 -3.469
C13–H27 89.6 107.5 18.138
C14–H28 105.9 107.3 1.133

CC(=O)OCOC(=O)OCCl

Energy above the relaxed shape: 77 zJ

Forces:
C1 0.022 0.235 0.633
C2 2.326 4.913 15.049
O3 -3.129 -4.872 -16.983
O4 0.902 -0.556 1.208
C5 -0.215 0.235 0.229
O6 0.132 0.008 -0.052
C7 -0.102 -0.021 -0.023
O8 0.030 -0.002 0.004
O9 0.036 0.014 -0.020
C10 -0.001 0.013 -0.009
Cl11 0.001 0.008 0.011
H12 -0.012 0.078 -0.006
H13 -0.013 0.040 0.030
H14 -0.006 -0.007 -0.017
H15 -0.003 -0.013 -0.048
H16 0.032 -0.057 -0.013
H17 0.002 -0.004 0.002
H18 -0.002 -0.012 0.008

Positions:
C1 -291.2 146.5 34.7
C2 -230.0 30.0 -36.2
O3 -248.7 -0.5 -140.4
O4 -144.7 -36.8 47.1
C5 -75.7 -144.5 -10.8
O6 39.0 -97.8 -79.7
C7 144.3 -72.1 -1.5
O8 152.6 -90.5 116.4
O9 241.0 -23.5 -81.1
C10 357.4 17.2 -13.8
Cl11 340.5 182.5 48.4
H12 -335.5 113.6 128.5
H13 -213.3 218.6 58.6
H14 -366.0 192.2 -29.0
H15 -46.7 -209.6 70.8
H16 -136.3 -193.2 -86.2
H17 436.6 17.8 -87.4
H18 378.4 -47.3 70.7

Bond to hydrogen, length, relaxed length, force on H away from its neighbour:
C1–H12 108.8 108.8 -0.024
C1–H13 108.8 108.8 0.024
C1–H14 108.4 108.4 0.011
C5–H15 108.3 108.3 -0.029
C5–H16 108.3 108.3 0.017
C10–H17 108.1 108.1 0.000
C10–H18 108.4 108.4 0.013

CS(=O)(=O)C1=C[C@@H](O)C1

Energy above the relaxed shape: 894 zJ

Forces:
C1 12.287 13.084 0.608
S2 -5.531 -9.046 19.047
O3 1.149 -0.894 -8.002
O4 -1.884 5.402 -3.103
C5 2.053 2.055 3.041
C6 6.803 -5.654 0.496
C7 -19.844 0.586 -9.053
O8 -2.355 -0.319 1.567
C9 6.634 13.213 -4.090
H10 -3.891 -2.771 -2.359
H11 -2.172 -3.312 -0.083
H12 0.907 -2.593 -4.394
H13 -1.282 2.926 3.017
H14 4.723 2.321 1.935
H15 4.715 -2.148 -0.720
H16 -1.826 -1.967 3.101
H17 -0.486 -10.884 -1.011

Positions:
C1 242.7 11.7 25.5
S2 126.5 -42.4 114.7
O3 108.0 22.5 254.9
O4 159.3 -189.8 138.9
C5 -22.0 -23.5 31.6
C6 -131.4 57.9 56.0
C7 -178.3 -8.6 -55.6
O8 -223.2 102.7 -159.2
C9 -67.4 -88.5 -93.0
H10 347.0 24.4 89.0
H11 249.7 130.4 14.3
H12 245.4 -25.7 -68.3
H13 -171.4 103.9 136.9
H14 -288.7 -73.6 -63.3
H15 -318.5 136.9 -134.3
H16 -13.1 -33.9 -186.9
H17 -62.4 -181.5 -111.4

Bond to hydrogen, length, relaxed length, force on H away from its neighbour:
C1–H10 122.8 108.8 -4.812
C1–H11 119.4 108.6 -3.411
C1–H12 101.0 108.7 5.064
C6–H13 101.3 108.0 4.245
C7–H14 128.3 109.2 -5.354
O8–H15 104.3 96.0 -5.186
C9–H16 121.4 108.7 -4.099
C9–H17 94.9 108.8 10.833